Calculated bond dissociation enthalpies (gas phase, 298.15 K, some bonds left out, from a machine-learned potential, ±1.9 kJ/mol)

**C[SiH2]C(F)(F)F**

bond	radicals formed	bond dissociation enthalpy (kJ/mol)
C-F	C[SiH2][C](F)F + fluorine atom, [F]	503
C-H	[CH2][SiH2]C(F)(F)F + hydrogen atom, [H]	427
Si-H	C[SiH]C(F)(F)F + hydrogen atom, [H]	393
C-Si	methyl radical, [CH3] + FC(F)(F)[SiH2]	387
C-Si	C[SiH2] + F[C](F)F	370

**CP(C)(=O)CC1CO1**

bond	radicals formed	bond dissociation enthalpy (kJ/mol)
C-H	CP(C)(=O)CC1[CH]O1 + hydrogen atom, [H]	434
C-H	[CH2]P(C)(=O)CC1CO1 + hydrogen atom, [H]	431
C-H	CP(C)(=O)C[C]1CO1 + hydrogen atom, [H]	424
C-C	[CH2]P(C)(C)=O + [CH]1CO1	405
C-H	CP(C)(=O)[CH]C1CO1 + hydrogen atom, [H]	404
C-P	methyl radical, [CH3] + C[P](=O)CC1CO1	364
C-P	C[P](C)=O + [CH2]C1CO1	348

**CSCC(C)CC(=O)O**

bond	radicals formed	bond dissociation enthalpy (kJ/mol)
C-O	CSCC(C)C[C]=O + hydroxyl radical, [OH]	460
O-H	CSCC(C)CC([O])=O + hydrogen atom, [H]	459
C-H	[CH2]C(CSC)CC(=O)O + hydrogen atom, [H]	428
C-H	CSC[C](C)CC(=O)O + hydrogen atom, [H]	409
C-H	CSCC(C)[CH]C(=O)O + hydrogen atom, [H]	398
C-H	CS[CH]C(C)CC(=O)O + hydrogen atom, [H]	394
C-C	[CH2]C(C)CSC + O=[C]O	394
C-H	[CH2]SCC(C)CC(=O)O + hydrogen atom, [H]	392
C-C	CSC[CH]CC(=O)O + methyl radical, [CH3]	368
C-C	C[CH]CSC + [CH2]C(=O)O	352
C-C	[CH2]SC + C[CH]CC(=O)O	341
C-S	C[S] + [CH2]C(C)CC(=O)O	310
C-S	methyl radical, [CH3] + CC(C[S])CC(=O)O	306

**C#CCCOC(C)=O**

bond	radicals formed	bond dissociation enthalpy (kJ/mol)
C-H	[C]#CCCOC(C)=O + hydrogen atom, [H]	558
C-C	[C]#C + [CH2]COC(C)=O	526
C-O	C#CCC[O] + acetyl radical, C[C]=O	416
C-H	C#CC[CH]OC(C)=O + hydrogen atom, [H]	415
C-H	C#CCCOC([CH2])=O + hydrogen atom, [H]	412
C-C	C#CCCO[C]=O + methyl radical, [CH3]	396
C-H	C#C[CH]COC(C)=O + hydrogen atom, [H]	377
C-O	C#CC[CH2] + CC([O])=O	375
C-C	C#C[CH2] + [CH2]OC(C)=O	327

**CSCSCN**

bond	radicals formed	bond dissociation enthalpy (kJ/mol)
N-H	CSCSC[NH] + hydrogen atom, [H]	422
C-H	[CH2]SCSCN + hydrogen atom, [H]	396
C-H	CSCS[CH]N + hydrogen atom, [H]	377
C-H	CS[CH]SCN + hydrogen atom, [H]	376
C-N	[CH2]SCSC + amino radical, [NH2]	337
C-S	methyl radical, [CH3] + NCSC[S]	308
C-S	CSC[S] + [CH2]N	287
C-S	[CH2]SC + NC[S]	282
C-S	C[S] + [CH2]SCN	278

**COOCC(F)F**

bond	radicals formed	bond dissociation enthalpy (kJ/mol)
C-F	COOC[CH]F + fluorine atom, [F]	502
C-H	COOC[C](F)F + hydrogen atom, [H]	427
C-O	methyl radical, [CH3] + [O]OCC(F)F	288
C-O	CO[O] + [CH2]C(F)F	288
O-O	methoxy radical, C[O] + [O]CC(F)F	164

**CS(=O)(=O)C1CCC1N**

bond	radicals formed	bond dissociation enthalpy (kJ/mol)
C-H	[CH2]S(=O)(=O)C1CCC1N + hydrogen atom, [H]	436
C-H	CS(=O)(=O)C1C[CH]C1N + hydrogen atom, [H]	424
C-H	CS(=O)(=O)[C]1CCC1N + hydrogen atom, [H]	421
N-H	CS(=O)(=O)C1CCC1[NH] + hydrogen atom, [H]	420
C-H	CS(=O)(=O)C1[CH]CC1N + hydrogen atom, [H]	419
C-H	CS(=O)(=O)C1CC[C]1N + hydrogen atom, [H]	385
C-N	CS(=O)(=O)C1[CH]CC1 + amino radical, [NH2]	374
C-S	C[S](=O)=O + NC1[CH]CC1	319
C-S	methyl radical, [CH3] + NC1CCC1[S](=O)=O	297

**CCCSC[N+](=O)[O-]**

bond	radicals formed	bond dissociation enthalpy (kJ/mol)
C-H	[CH2]CCSC[N+](=O)[O-] + hydrogen atom, [H]	425
C-H	C[CH]CSC[N+](=O)[O-] + hydrogen atom, [H]	406
C-H	CC[CH]SC[N+](=O)[O-] + hydrogen atom, [H]	398
C-H	CCCS[CH][N+](=O)[O-] + hydrogen atom, [H]	374
C-C	methyl radical, [CH3] + [CH2]CSC[N+](=O)[O-]	370
C-C	ethyl radical, [CH2]C + [CH2]SC[N+](=O)[O-]	351
C-S	[CH2]CC + O=[N+]([O-])C[S]	319
C-S	CCC[S] + [CH2][N+](=O)[O-]	303
C-N	[CH2]SCCC + O=[N+][O-]	218